**Calculated electron affinities of radicals (gas phase, 298.15 K, from a machine-learned potential, ±0.02 eV)**

radical: anion, electron affinity (eV)
[CH2]C(=O)Oc1ccc([N+](=O)[O-])o1: [CH2-]C(=O)Oc1ccc([N+](=O)[O-])o1, 2.962
[CH2]C(=O)Oc1ccco1: [CH2-]C(=O)Oc1ccco1, 2.264
[CH2]C(=O)c1ccc(CC#N)o1: [CH2-]C(=O)c1ccc(CC#N)o1, 2.270
CC(=O)c1ccc([CH]C#N)o1: CC(=O)c1ccc([CH-]C#N)o1, 2.515
[CH2]C(=O)c1ccc(CF)o1: [CH2-]C(=O)c1ccc(CF)o1, 2.203